Bond dissociation enthalpies of C=CC(F)OC(C)=O (computed, gas phase, 298.15 K, ±0.02 eV):

| bond | radicals formed | bond dissociation enthalpy (eV) |
| --- | --- | --- |
| C-O | C=C[CH]F + CC([O])=O | 3.405 |
| C-H | C=C[C](F)OC(C)=O + [H] | 3.895 |
| C-C | C=CC(F)O[C]=O + [CH3] | 4.111 |
| C-O | C=CC([O])F + C[C]=O | 4.174 |
| C-H | [CH2]C(=O)OC(F)C=C + [H] | 4.276 |
| C-F | C=C[CH]OC(C)=O + [F] | 4.391 |
| C-C | [CH]=C + CC(=O)O[CH]F | 4.507 |
| C-H | C=[C]C(F)OC(C)=O + [H] | 4.844 |
| C-H | [CH]=CC(F)OC(C)=O + [H] | 4.851 |